## Reaction energies (calculated, gas phase, 298.15 K, ±0.6 kcal/mol)

reaction,type,heat of reaction (kcal/mol),ΔG (kcal/mol)
CB(C)C[Si](C)(C)C + chlorine (ClCl) ⇌ CB(C)C(Cl)[Si](C)(C)C + hydrogen chloride (Cl),chlorination of a saturated carbon,-27.2,-26.0
CB(C)C[Si](C)(C)C + chlorine (ClCl) ⇌ CB(C)C[Si](C)(C)CCl + hydrogen chloride (Cl),chlorination of a saturated carbon,-25.9,-25.1
CB(C)Cc1ccco1 + chlorine (ClCl) ⇌ CB(C)Cc1ccc(Cl)o1 + hydrogen chloride (Cl),chlorination of the aromatic ring,-26.7,-26.2
CB(C)Cc1ccco1 + nitric acid (O[N+](=O)[O-]) ⇌ CB(C)Cc1cc([N+](=O)[O-])co1 + water (O),nitration of the aromatic ring with nitric acid,-28.3,-26.9
CB(C)Cc1ccco1 + chlorine (ClCl) ⇌ CB(CCl)Cc1ccco1 + hydrogen chloride (Cl),chlorination of a saturated carbon,-27.0,-26.0
CB(C)Cc1ccco1 + chlorine (ClCl) ⇌ CB(C)Cc1cc(Cl)co1 + hydrogen chloride (Cl),chlorination of the aromatic ring,-26.5,-26.0
CB(C)Cc1ccco1 + chlorine (ClCl) ⇌ CB(C)C(Cl)c1ccco1 + hydrogen chloride (Cl),chlorination of a saturated carbon,-26.8,-26.1
CB(C)Cc1cccs1 + chlorine (ClCl) ⇌ CB(C)Cc1sccc1Cl + hydrogen chloride (Cl),chlorination of the aromatic ring,-29.8,-29.0
CB(C)Cc1cccs1 + chlorine (ClCl) ⇌ CB(C)C(Cl)c1cccs1 + hydrogen chloride (Cl),chlorination of a saturated carbon,-28.0,-27.0
CB(C)Cc1cccs1 + chlorine (ClCl) ⇌ CB(CCl)Cc1cccs1 + hydrogen chloride (Cl),chlorination of a saturated carbon,-27.0,-25.9
CB(C)Cc1cccs1 + chlorine (ClCl) ⇌ CB(C)Cc1cc(Cl)cs1 + hydrogen chloride (Cl),chlorination of the aromatic ring,-28.1,-27.6
CB(C)Cc1cccs1 + nitric acid (O[N+](=O)[O-]) ⇌ CB(C)Cc1ccc([N+](=O)[O-])s1 + water (O),nitration of the aromatic ring with nitric acid,-27.8,-26.3
CCCB(C)C + chlorine (ClCl) ⇌ CCC(Cl)B(C)C + hydrogen chloride (Cl),chlorination of a saturated carbon,-30.9,-29.9
CCCB(C)C + chlorine (ClCl) ⇌ CB(C)CCCCl + hydrogen chloride (Cl),chlorination of a saturated carbon,-29.4,-28.7
COCCB(C)C + chlorine (ClCl) ⇌ COC(Cl)CB(C)C + hydrogen chloride (Cl),chlorination of a saturated carbon,-35.8,-35.0
COCCB(C)C + chlorine (ClCl) ⇌ COCC(Cl)B(C)C + hydrogen chloride (Cl),chlorination of a saturated carbon,-29.7,-28.9
COCCB(C)C + methane (C) ⇌ CCB(C)C + dimethyl ether (COC),exchange of groups with methane,6.6,4.8
C=C(C)CCOC(C)=O + water (O) ⇌ CC(=O)OCCC(C)CO,addition of water to the C=C bond,-6.8,4.7
C=C(C)CCOC(C)=O + chlorine (ClCl) ⇌ C=C(C)C(Cl)COC(C)=O + hydrogen chloride (Cl),chlorination of a saturated carbon,-29.6,-29.1
C=C(C)CCOC(C)=O + hydrogen chloride (Cl) ⇌ CC(=O)OCCC(C)CCl,addition of hydrogen chloride to the C=C bond,-12.7,-1.9
C=C(C)CCOC(C)=O + methane (C) ⇌ isobutene (C=C(C)C) + ethyl acetate (CCOC(C)=O),exchange of groups with methane,2.4,0.0
C=C(C)CCOC(C)=O + water (O) ⇌ C=C(C)CCO + acetic acid (CC(=O)O),hydrolysis of the C(=O)-O bond,3.8,2.1
C=C(C)CCOC(C)=O + chlorine (ClCl) ⇌ C=C(C)CCOC(=O)CCl + hydrogen chloride (Cl),chlorination of a saturated carbon,-22.8,-21.8
C=C(C)CCOC(C)=O + bromine (BrBr) ⇌ CC(=O)OCCC(C)(Br)CBr,addition of bromine to the C=C bond,-28.3,-16.6
C=C(C)CCOC(C)=O + methane (C) ⇌ propene (C=CC) + CCCOC(C)=O,exchange of groups with methane,6.1,3.4